Calculated positions (Å), relaxed positions (Å), forces (eV/Å, ±0.009) and work on the way back, half of force times distance (eV), distorted molecules. Atoms in the order of the SMILES, hydrogens last

O=C(CCCCCl)OO

18
positions, relaxed positions, forces, work
O 1.362 -0.731 -2.016 1.362 -0.731 -2.016 0.040 -0.021 -0.013 0.000
C 0.343 -0.221 -1.620 0.343 -0.221 -1.620 -0.016 -0.004 0.019 0.000
C -0.707 -0.858 -0.762 -0.707 -0.858 -0.762 -0.075 -0.033 0.070 0.000
C -0.125 -1.233 0.603 -0.125 -1.233 0.603 -1.726 -1.009 1.254 0.000
C 0.452 -0.050 1.373 0.452 -0.050 1.373 -0.074 -0.078 0.083 0.000
C -0.507 1.103 1.586 -0.507 1.103 1.586 -0.037 0.028 -0.012 0.000
Cl -1.990 0.582 2.445 -1.990 0.582 2.445 0.002 0.018 0.006 0.000
O 0.036 1.063 -1.891 0.036 1.063 -1.891 -0.009 0.035 -0.007 0.000
O 1.074 1.675 -2.677 1.074 1.675 -2.677 -0.016 -0.003 0.003 0.000
H -1.557 -0.186 -0.662 -1.557 -0.186 -0.662 0.010 -0.002 0.000 0.000
H -1.042 -1.755 -1.279 -1.042 -1.755 -1.279 0.004 0.003 0.003 0.000
H 0.658 -1.976 0.459 0.658 -1.976 0.459 -0.067 -0.036 0.054 0.000
H -0.995 -1.746 1.248 -0.916 -1.699 1.190 1.925 1.120 -1.429 0.144
H 0.809 -0.400 2.342 0.809 -0.400 2.342 0.001 0.008 -0.022 0.000
H 1.320 0.352 0.843 1.320 0.352 0.843 0.011 -0.008 -0.028 0.000
H -0.834 1.546 0.649 -0.834 1.546 0.649 0.006 -0.009 0.021 0.000
H -0.056 1.877 2.198 -0.056 1.877 2.198 0.000 -0.002 -0.002 0.000
H 1.679 0.910 -2.780 1.679 0.910 -2.780 0.018 -0.007 -0.001 0.000

Sum of the work: 0.144 eV. Energy above the relaxed shape: 0.160 eV

C=C[C@H](O/C=C/S)[S@](C)=O

20
positions, relaxed positions, forces, work
C -1.136 2.064 -1.363 -1.048 2.123 -1.333 4.647 1.372 2.532 0.283
C -1.468 0.836 -1.049 -1.357 0.863 -1.036 3.341 1.515 1.996 0.219
C -0.712 0.056 -0.087 -0.624 0.034 -0.042 2.294 -1.527 2.354 0.171
O 0.435 0.725 0.414 0.474 0.733 0.484 0.298 -0.486 2.279 0.084
C 0.874 0.353 1.763 0.942 0.371 1.710 1.117 2.296 -3.867 0.161
C 0.601 -0.705 2.464 0.579 -0.680 2.451 1.110 1.612 1.448 -0.001
S 1.436 -1.004 3.939 1.449 -0.995 3.952 1.715 -0.451 0.023 0.009
S -0.075 -1.654 -0.860 -0.060 -1.565 -0.812 -2.731 1.566 -0.072 0.047
C 0.865 -0.917 -2.148 0.924 -0.831 -2.117 2.434 2.514 -0.730 0.169
O -1.390 -2.047 -1.499 -1.279 -2.140 -1.432 1.045 -0.621 0.315 0.097
H -1.574 2.630 -2.092 -1.622 2.668 -2.067 -1.338 1.242 -1.590 0.036
H -0.123 2.567 -0.842 -0.230 2.632 -0.844 -3.024 -1.439 -1.436 0.116
H -2.213 0.342 -1.432 -2.173 0.349 -1.527 -4.119 -2.419 -2.283 0.018
H -1.245 -0.296 0.820 -1.303 -0.300 0.748 -0.441 0.027 -0.954 0.047
H 1.726 0.971 1.978 1.699 1.064 2.045 -0.097 0.496 0.241 0.032
H -0.102 -1.299 2.124 -0.145 -1.412 2.125 -3.234 -3.273 -1.155 0.254
H 0.481 -0.882 4.810 0.423 -0.806 4.792 -1.053 0.153 0.572 0.031
H 1.701 -0.157 -1.752 1.684 -0.195 -1.666 -1.686 -1.840 -0.249 0.039
H 0.220 -0.186 -2.766 0.277 -0.260 -2.777 0.780 -1.838 0.534 0.087
H 1.444 -1.749 -2.650 1.389 -1.655 -2.651 -1.059 1.106 0.040 0.081

Sum of the work: 1.980 eV. Energy above the relaxed shape: 2.027 eV